Vibrations (calculated, gas phase, harmonic):

**O=C1CC[C@H]1C(F)F, C5H6F2O**

Vibrational wavenumbers, cm⁻¹: 52, 79, 133, 235, 322, 420, 513, 552, 642, 699, 715, 844, 895, 950, 996, 1036, 1102, 1112, 1123, 1168, 1194, 1231, 1234, 1280, 1334, 1398, 1413, 1441, 1496, 1851, 3077, 3101, 3107, 3113, 3138, 3168
Zero-point energy: 276 kJ/mol
Entropy at 298.15 K (vibrations below 60 cm^-1 counted as 60): 363.9 J/(mol K)
Rotational constants (GHz): 3.433, 1.563, 1.388

**O=C1CC[C@H]1CO, C5H8O2**

Vibrational wavenumbers, cm⁻¹: 79, 114, 176, 260, 405, 429, 480, 621, 675, 744, 755, 869, 930, 957, 989, 1035, 1094, 1111, 1132, 1195, 1211, 1238, 1257, 1278, 1343, 1398, 1421, 1450, 1495, 1505, 1831, 3034, 3062, 3073, 3093, 3103, 3142, 3160, 3818
Zero-point energy: 329 kJ/mol
Entropy at 298.15 K (vibrations below 60 cm^-1 counted as 60): 347.1 J/(mol K)
Rotational constants (GHz): 3.831, 2.511, 1.880